**Conformers (calculated, isolated molecules, atoms numbered as in the SMILES, hydrogens last, ±0.4 kJ/mol)**

**CC[C@@H]1CCC[C@@H](c2ccccc2)N1**

conformer: shape, ΔE (kJ/mol)
1: C1-C2-C3-C4 179°; C6-C7-C8-C9 -104°; C2 on C3 axial; C8 on C7 equatorial, 0.00
2: C1-C2-C3-C4 -64°; C6-C7-C8-C9 73°; C2 on C3 axial; C8 on C7 equatorial, 2.70
3: C1-C2-C3-C4 55°; C6-C7-C8-C9 -100°; C2 on C3 axial; C8 on C7 equatorial, 18.51
4: C1-C2-C3-C4 -170°; C6-C7-C8-C9 -38°, 20.14
5: C1-C2-C3-C4 -69°; C6-C7-C8-C9 -96°, 20.95

**C#Cc1cc(S(=O)(=O)c2ccc(S)nc2NCF)nnc1C(F)F**

1: C4-C5-S6-O7 -2°; C5-S6-C9-C10 94°; C11-C12-S13-H29 177°; N14-C15-N16-C17 3°; C15-N16-C17-F18 82°; hydrogen bond N16-H···O8 2.02 Å, 0.00
2: C4-C5-S6-O7 133°; C5-S6-C9-C10 95°; C11-C12-S13-H29 177°; N14-C15-N16-C17 4°; C15-N16-C17-F18 81°; hydrogen bond N16-H···O7 2.02 Å, 0.03
3: C4-C5-S6-O7 -8°; C5-S6-C9-C10 91°; C11-C12-S13-H29 177°; N14-C15-N16-C17 4°; C15-N16-C17-F18 81°; hydrogen bond N16-H···O8 1.99 Å, 0.13
4: C4-C5-S6-O7 12°; C5-S6-C9-C10 96°; C11-C12-S13-H29 178°; N14-C15-N16-C17 9°; C15-N16-C17-F18 76°; hydrogen bond N16-H···O7 1.99 Å, 0.68
5: C4-C5-S6-O7 -7°; C5-S6-C9-C10 -92°; C11-C12-S13-H29 179°; N14-C15-N16-C17 12°; C15-N16-C17-F18 85°; hydrogen bond N16-H···O7 1.96 Å, 1.76

**O=C1OC[C@@H](c2ccc(F)cc2)[C@@H]1F**

1: C4-C5-C6-C7 56°, 0.00
2: C4-C5-C6-C7 32°, 0.50

**CC(=O)[C@@H]1C[C@@H](P(C)C)[C@@H](C(=O)[C@@](O)(F)[C@H]2N[C@H](NN)CO2)O1**

1: C1-C2-C4-C5 146°; C5-C6-P7-C8 -62°; C6-C10-C11-O12 -100°; C10-C11-C13-O14 -124°; C11-C13-O14-H38 47°, 0.00
2: C1-C2-C4-C5 -87°; C5-C6-P7-C8 -161°; C6-C10-C11-O12 -57°; C10-C11-C13-O14 52°; C11-C13-O14-H38 -59°; hydrogen bond O14-H···O23 1.93 Å, 3.72
3: C1-C2-C4-C5 141°; C5-C6-P7-C8 -162°; C6-C10-C11-O12 -58°; C10-C11-C13-O14 47°; C11-C13-O14-H38 -57°; hydrogen bond O14-H···O23 1.86 Å, 9.39
4: C1-C2-C4-C5 154°; C5-C6-P7-C8 -72°; C6-C10-C11-O12 92°; C10-C11-C13-O14 36°; C11-C13-O14-H38 -165°; hydrogen bond O14-H···N17 2.11 Å, 18.47
5: C1-C2-C4-C5 93°; C5-C6-P7-C8 -155°; C6-C10-C11-O12 -27°; C10-C11-C13-O14 44°; C11-C13-O14-H38 -162°; hydrogen bond O14-H···N17 2.11 Å, 20.83

**CC(=O)[C@@H]1C[C@@H](P(C)C)[C@@H](C(=O)[C@](O)(F)[C@@H]2N[C@H](NN)CO2)O1**

1: C1-C2-C4-C5 148°; C5-C6-P7-C8 -58°; C6-C10-C11-O12 72°; C10-C11-C13-O14 156°; C11-C13-O14-H38 -12°, 0.00
2: C1-C2-C4-C5 -89°; C5-C6-P7-C8 -65°; C6-C10-C11-O12 -92°; C10-C11-C13-O14 -26°; C11-C13-O14-H38 163°; hydrogen bond O14-H···O22 2.01 Å; hydrogen bond N17-H···O23 2.04 Å, 12.36
3: C1-C2-C4-C5 143°; C5-C6-P7-C8 41°; C6-C10-C11-O12 -81°; C10-C11-C13-O14 63°; C11-C13-O14-H38 -52°; hydrogen bond O14-H···O23 1.91 Å, 20.22
4: C1-C2-C4-C5 -93°; C5-C6-P7-C8 -59°; C6-C10-C11-O12 67°; C10-C11-C13-O14 169°; C11-C13-O14-H38 -13°; hydrogen bond O14-H···O12 2.07 Å, 26.75
5: C1-C2-C4-C5 148°; C5-C6-P7-C8 -72°; C6-C10-C11-O12 91°; C10-C11-C13-O14 175°; C11-C13-O14-H38 -9°; hydrogen bond O14-H···O12 1.98 Å, 27.13

**CC(=O)[C@@H]1C[C@@H](P(C)C)[C@H](C(=O)[C@](O)(F)[C@@H]2N[C@@H](NN)CO2)O1**

1: C1-C2-C4-C5 -101°; C5-C6-P7-C8 -52°; C6-C10-C11-O12 112°; C10-C11-C13-O14 -171°; C11-C13-O14-H38 -22°; hydrogen bond O14-H···O12 1.99 Å; hydrogen bond N19-H···O3 2.19 Å; hydrogen bond N20-H···N17 2.25 Å, 0.00
2: C1-C2-C4-C5 102°; C5-C6-P7-C8 -75°; C6-C10-C11-O12 65°; C10-C11-C13-O14 178°; C11-C13-O14-H38 -14°; hydrogen bond O14-H···O12 1.96 Å, 1.83
3: C1-C2-C4-C5 -48°; C5-C6-P7-C8 -76°; C6-C10-C11-O12 -43°; C10-C11-C13-O14 -29°; C11-C13-O14-H38 157°; hydrogen bond O14-H···O22 2.08 Å; hydrogen bond N17-H···O3 2.20 Å, 2.31
4: C1-C2-C4-C5 91°; C5-C6-P7-C8 -173°; C6-C10-C11-O12 -16°; C10-C11-C13-O14 137°; C11-C13-O14-H38 160°, 4.14
5: C1-C2-C4-C5 157°; C5-C6-P7-C8 69°; C6-C10-C11-O12 89°; C10-C11-C13-O14 175°; C11-C13-O14-H38 -15°; hydrogen bond O14-H···O12 1.95 Å, 5.53